# Calculated isomers of C7H13NO2S (isolated molecules, 298.15 K, ±0.2 kcal/mol)

isomer,relative enthalpy (kcal/mol)
CS(=O)(=O)[C@H]1N[C@@H]1C1CCC1,0.0
CS(=O)(=O)[C@H]1N[C@H]1C1CCC1,2.4